**Tautomers (computed, isolated molecules, 298.15 K, ±1.7 kJ/mol)**

| tautomer A | tautomer B | ΔH (A to B) (kJ/mol) | ΔG (A to B) (kJ/mol) |
| --- | --- | --- | --- |
| C=CC=CC[N+](=O)[O-] | C=CC=CC=[N+]([O-])O | 26 | 28 |
| C=CCC=CCNC(C)=O | C=CCC=CCN=C(C)O | 53 | 57 |
| C=CCC=CCNC(C)=O | C=CCC=CCNC(=C)O | 104 | 109 |
| C=CCC=CNC(C)=O | C=CCC=CNC(=C)O | 103 | 105 |
| C=CCC=CNC(C)=O | C=CCCC=NC(C)=O | 31 | 29 |
| C=CCC=CNC(C)=O | C=CCCC=NC(=C)O | 95 | 96 |
| C=CCC=CNC(C)=O | C=CCC=CN=C(C)O | 52 | 50 |